Vibrations (computed, gas phase, harmonic)

O=C[C@H]1CC[C@@H]1OC(F)(F)F, C6H7F3O2:

Vibrational wavenumbers, cm⁻¹: 22, 36, 86, 95, 173, 225, 244, 344, 352, 437, 474, 557, 629, 665, 688, 716, 798, 813, 891, 908, 948, 976, 1038, 1065, 1120, 1130, 1152, 1189, 1226, 1244, 1259, 1273, 1274, 1293, 1317, 1368, 1417, 1426, 1491, 1511, 1767, 2960, 3084, 3090, 3094, 3105, 3148, 3160
Zero-point energy: 3.551 eV
Entropy at 298.15 K (vibrations below 60 cm^-1 counted as 60): 423.3 J/(mol K)
Rotational constants (GHz): 1.800, 0.811, 0.662

O=C[C@H]1CC[C@@H]1[SiH3], C5H10OSi:

Vibrational wavenumbers, cm⁻¹: 68, 130, 136, 160, 178, 263, 335, 559, 623, 644, 712, 759, 795, 901, 925, 943, 947, 962, 964, 973, 991, 1045, 1064, 1136, 1179, 1195, 1235, 1263, 1273, 1286, 1364, 1411, 1489, 1507, 1774, 2232, 2246, 2251, 2914, 3042, 3063, 3070, 3079, 3115, 3134
Zero-point energy: 3.678 eV
Entropy at 298.15 K (vibrations below 60 cm^-1 counted as 60): 375.2 J/(mol K)
Rotational constants (GHz): 3.666, 1.447, 1.262

O=C[C@H]1CC[C@H]1c1ccc(C(F)(F)F)cc1, C12H11F3O:

Vibrational wavenumbers, cm⁻¹: 6, 26, 46, 74, 90, 136, 154, 223, 245, 261, 282, 340, 400, 411, 438, 439, 518, 577, 587, 613, 642, 648, 707, 749, 760, 788, 804, 853, 857, 896, 907, 957, 972, 977, 993, 1014, 1036, 1049, 1086, 1094, 1113, 1138, 1176, 1192, 1206, 1210, 1232, 1240, 1257, 1270, 1280, 1325, 1342, 1361, 1367, 1388, 1419, 1451, 1480, 1502, 1560, 1628, 1668, 1769, 2936, 3063, 3074, 3082, 3086, 3137, 3153, 3176, 3198, 3204, 3217
Zero-point energy: 5.614 eV
Entropy at 298.15 K (vibrations below 60 cm^-1 counted as 60): 498.4 J/(mol K)
Rotational constants (GHz): 1.355, 0.241, 0.230

O=C[C@H]1CC[C@@H]1c1ccc(C(F)(F)F)cc1, C12H11F3O:

Vibrational wavenumbers, cm⁻¹: 9, 33, 46, 63, 91, 117, 157, 204, 220, 260, 281, 325, 400, 409, 430, 436, 519, 550, 585, 608, 643, 655, 687, 752, 761, 800, 806, 854, 856, 913, 930, 943, 969, 979, 992, 1000, 1036, 1057, 1092, 1103, 1136, 1144, 1177, 1203, 1207, 1212, 1226, 1238, 1257, 1266, 1272, 1322, 1341, 1359, 1368, 1392, 1415, 1453, 1493, 1512, 1560, 1628, 1668, 1771, 2919, 3054, 3065, 3071, 3084, 3129, 3147, 3178, 3180, 3209, 3211
Zero-point energy: 5.607 eV
Entropy at 298.15 K (vibrations below 60 cm^-1 counted as 60): 503.8 J/(mol K)
Rotational constants (GHz): 1.428, 0.210, 0.203